**Electron affinities of radicals (calculated, gas phase, 298.15 K, machine-learned potential, ±0.5 kcal/mol)**

radical: anion | electron affinity (kcal/mol)
- C=C(C)C[C](N)C#N: C=C(C)C[C-](N)C#N | 23.0
- COC(=O)C(Cl)(Cc1cccc(N[O])c1)C(Cl)c1ccccn1: COC(=O)C(Cl)(Cc1cccc(N[O-])c1)C(Cl)c1ccccn1 | 31.8
- COC(=O)C(Cl)(Cc1cccc([N]O)c1)C(Cl)c1ccccn1: COC(=O)C(Cl)(Cc1cccc([N-]O)c1)C(Cl)c1ccccn1 | 38.0
- C=C(C)CC([NH])C#N: C=C(C)CC([NH-])C#N | 41.6
- [CH2]C(=O)OCSCC=C: C=CCSCOC([CH2-])=O | 49.6
- [O]C(=O)CC=CCBr: O=C([O-])CC=CCBr | 85.8